Electron affinities of radicals, computed (isolated molecules, 298.15 K, ±0.02 eV):

radical: anion | electron affinity (eV)
CCC1CCN(C[NH])C(=O)C1: CCC1CCN(C[NH-])C(=O)C1 | 1.396
CCC1[CH]C(=O)N(CN)CC1: CCC1[CH-]C(=O)N(CN)CC1 | 1.612
CC([S])CCO: CC([S-])CCO | 2.546
COP([O])(=O)OCC(F)(F)F: COP(=O)([O-])OCC(F)(F)F | 4.696